Computed geometry (gas phase, Å, at the energy minimum)

**CC(C)(C)[C@@H]1CC[C@@H](Br)CC1, C10H19Br**

30
CC(C)(C)[C@@H]1CC[C@@H](Br)CC1
H -0.975 1.248 2.953
H -1.812 -0.222 -2.637
C -1.025 0.940 1.908
H 0.431 -2.145 -1.911
C 0.192 0.546 -2.450
H 0.792 1.836 -0.851
H 1.204 0.180 -2.640
H -1.698 -0.880 -0.120
H -0.516 -2.078 0.374
H -1.830 0.210 1.818
Br -0.618 -1.215 -4.545
C 0.314 -0.106 -0.003
H 2.374 1.053 1.328
C -0.565 -1.731 -1.738
H -0.919 1.451 -0.847
C -0.786 -0.582 -2.699
H -1.285 -2.526 -1.929
H -0.136 -1.579 2.388
H -1.291 1.818 1.319
C 0.078 1.029 -1.004
H 0.007 1.365 -3.144
C -0.678 -1.235 -0.296
H 0.786 -0.488 3.411
C 1.405 1.414 1.681
C 0.654 -0.831 2.384
H 1.501 1.649 2.741
H 1.320 -0.503 -0.197
H 1.177 2.342 1.159
H 1.582 -1.314 2.070
C 0.320 0.355 1.476

Rotational constants (GHz): 2.259, 0.300, 0.286

**CC(C)(C)[C@@H]1CC[C@@H](C(=O)O)CC1, C11H20O2**

33
CC(C)(C)[C@@H]1CC[C@@H](C(=O)O)CC1
C -0.199 -0.778 -2.881
H -2.733 0.428 -0.868
H -0.980 -2.856 -1.249
H 2.459 0.178 0.609
H -2.283 -2.307 -2.305
H -0.337 -0.261 3.077
H 0.361 1.874 2.005
H -1.501 0.407 0.993
C 1.743 1.004 0.623
C 0.193 -0.271 2.124
H -2.714 0.152 -2.606
C -2.085 0.374 -1.743
H 0.222 0.190 -3.152
C -1.710 -2.061 -1.410
H 0.621 -1.493 -2.787
O 2.330 0.299 3.880
O 2.554 2.389 3.113
C 1.017 0.998 1.973
C 0.754 0.839 -0.526
C -1.017 -0.709 -1.590
C -0.789 -0.423 0.967
H -1.643 1.358 -1.903
H 0.088 1.706 -0.546
C 2.011 1.150 3.091
H 0.871 -1.127 2.154
H -0.833 -1.102 -3.707
H 3.194 2.389 3.836
H -2.403 -2.058 -0.570
H 1.307 0.839 -1.465
C -0.076 -0.440 -0.388
H -1.363 -1.338 1.111
H 0.632 -1.281 -0.367
H 2.309 1.928 0.509

Rotational constants (GHz): 1.914, 0.373, 0.348

**CC(C)(C)[C@@H]1CC[C@@H](C(F)F)CC1, C11H20F2**

33
CC(C)(C)[C@@H]1CC[C@@H](C(F)F)CC1
H -0.415 0.732 1.623
H -1.663 -2.180 -1.574
H -0.379 -3.598 1.521
H -1.417 -3.615 -0.588
C 0.093 -0.539 -0.046
H -2.567 -2.386 1.275
C -0.973 -2.663 -0.884
H 0.977 4.154 -1.543
H 1.615 2.137 1.575
C -0.703 -1.806 0.356
H 1.025 -0.234 1.889
H -1.548 0.709 -0.687
H -1.902 -0.898 1.936
H -2.685 -0.893 0.352
H -0.261 2.789 0.099
C 0.257 1.501 -1.535
C -0.610 0.324 -1.098
H 1.166 1.128 -2.013
H -0.274 2.101 -2.279
H -0.866 -0.270 -1.975
F 1.768 4.354 0.268
H 0.261 -2.151 2.287
C 0.649 2.365 -0.341
C -2.040 -1.467 1.017
C 0.488 0.346 1.140
H 1.110 -2.870 0.914
C 1.473 3.545 -0.787
H 1.026 -0.901 -0.500
H -0.046 -2.877 -1.420
F 2.665 3.137 -1.310
C 1.359 1.523 0.711
H 2.297 1.151 0.291
C 0.124 -2.649 1.328

Rotational constants (GHz): 1.829, 0.359, 0.343

**CC(C)(C)[C@@H]1CC[C@@H](C(N)=O)CC1, C11H21NO**

34
CC(C)(C)[C@@H]1CC[C@@H](C(N)=O)CC1
H 0.562 0.802 -2.280
C -0.733 -0.058 0.040
H -3.206 0.737 0.863
H -0.442 -1.369 -1.665
H 4.595 0.967 -0.774
H -0.506 -2.611 1.194
H 2.631 0.191 -0.143
C 0.161 -0.834 -0.932
C 1.123 0.090 -1.671
C 2.863 1.859 -1.477
C 1.115 1.653 0.282
N 4.207 1.703 -1.330
H 0.553 2.402 -0.280
H -3.013 -0.989 -1.076
H -2.060 -2.452 -0.807
H 1.739 2.191 1.000
C 1.996 0.886 -0.703
H -3.583 -0.610 1.940
C -2.638 -1.673 -0.313
H 0.734 -1.586 -0.380
C -1.812 -0.924 0.737
O 2.390 2.729 -2.183
H 4.817 2.315 -1.839
H -2.271 0.490 2.341
H -0.445 1.302 1.708
C 0.158 0.718 1.013
H 0.739 0.011 1.614
H -1.995 -2.561 2.131
H -0.681 -1.459 2.523
C -2.769 -0.019 1.517
H 1.751 -0.488 -2.352
H -3.496 -2.151 0.161
C -1.205 -1.944 1.700
H -1.282 0.683 -0.557

Rotational constants (GHz): 1.915, 0.369, 0.357

**CC(C)(C)[C@@H]1CC[C@@H](C2CC2)CC1, C13H24**

37
CC(C)(C)[C@@H]1CC[C@@H](C2CC2)CC1
H -4.149 -1.578 -0.015
C 2.787 0.550 -2.072
H -0.623 0.484 -1.597
C -0.860 -1.393 -0.584
H 2.671 2.245 0.919
C -1.568 -0.861 0.657
H 1.667 -0.621 0.070
H -0.236 -2.245 -0.291
H 0.624 2.240 -2.217
C -3.797 -2.189 0.804
C 3.101 1.649 0.116
H 0.500 -0.760 -2.120
C 2.050 1.228 -0.914
H -3.818 -0.461 2.202
H 2.124 0.329 -2.907
H 3.577 1.204 -2.445
H -2.238 -0.048 0.344
C 1.057 0.228 -0.269
H 1.049 1.157 1.693
H -3.826 -2.083 3.029
H 3.872 2.253 -0.364
C 1.351 2.481 -1.442
C -3.599 -1.518 2.138
H 3.249 -0.384 -1.746
H -1.597 -1.773 -1.296
C -0.542 -0.282 1.624
C 0.015 -0.331 -1.243
C 0.334 0.778 0.964
H 3.585 0.776 0.559
H -4.158 -3.206 0.799
H 2.087 3.157 -1.880
H 0.091 -1.099 1.989
H -0.298 1.622 0.668
H 0.838 3.021 -0.647
H -1.858 -2.784 1.666
H -1.050 0.135 2.496
C -2.411 -1.921 1.313

Rotational constants (GHz): 1.999, 0.363, 0.340

**CC(C)(C)[C@@H]1CC[C@@H](CCl)CC1, C11H21Cl**

33
CC(C)(C)[C@@H]1CC[C@@H](CCl)CC1
C -1.105 1.816 2.078
C -2.130 -0.402 1.629
H -1.751 2.264 1.324
H 1.003 -1.647 1.014
C -0.559 0.883 -0.740
H 0.988 0.814 0.723
H -2.733 -0.000 0.815
C -0.046 -0.229 2.973
C 0.373 0.837 -1.947
H 0.935 0.239 3.076
C -0.804 0.347 1.775
H 0.098 -1.305 2.886
H -2.710 -0.303 2.548
H -0.604 -0.046 3.891
C 0.506 -1.183 0.162
H -0.111 1.289 -2.812
H 2.107 -1.673 -3.608
H 1.271 1.429 -1.736
H 2.631 -0.015 -3.264
C 0.799 -0.588 -2.271
C 1.442 -1.224 -1.042
H -1.484 0.355 -0.989
H -0.185 2.402 2.130
H 1.727 -2.257 -1.258
H -0.091 -1.169 -2.537
H 2.364 -0.683 -0.803
C 1.767 -0.655 -3.435
Cl 1.024 -0.109 -4.970
H -0.829 1.919 -0.541
H -1.977 -1.466 1.450
H -0.378 -1.788 -0.061
H -1.613 1.903 3.039
C 0.074 0.246 0.501

Rotational constants (GHz): 1.995, 0.333, 0.312